**Calculated reaction thermochemistry (isolated molecules, 298.15 K, machine-learned potential, ±0.8 kcal/mol)**

| reaction | type | reaction enthalpy (kcal/mol) |
| --- | --- | --- |
| O=S(CF)Cc1ccccc1 + water (O) -> FCSCc1ccccc1 + hydrogen peroxide (OO) | reverse of the oxidation of the sulfur atom with hydrogen peroxide | 48.0 |
| FC(Cl)SCc1ccccc1 + hydrogen chloride (Cl) -> FCSCc1ccccc1 + chlorine (ClCl) | reverse of the chlorination of a saturated carbon | 27.7 |
| FCSCc1ccc(Cl)cc1 + hydrogen chloride (Cl) -> FCSCc1ccccc1 + chlorine (ClCl) | reverse of the chlorination of the aromatic ring | 29.2 |
| O=[N+]([O-])c1cccc(CSCF)c1 + water (O) -> FCSCc1ccccc1 + nitric acid (O[N+](=O)[O-]) | reverse of the nitration of the aromatic ring with nitric acid | 30.0 |
| O=[N+]([O-])c1ccc(CSCF)cc1 + water (O) -> FCSCc1ccccc1 + nitric acid (O[N+](=O)[O-]) | reverse of the nitration of the aromatic ring with nitric acid | 30.2 |
| CSCF + toluene (Cc1ccccc1) -> FCSCc1ccccc1 + methane (C) | reverse of the exchange of groups with methane | -4.2 |
| FCSC(Cl)c1ccccc1 + hydrogen chloride (Cl) -> FCSCc1ccccc1 + chlorine (ClCl) | reverse of the chlorination of a saturated carbon | 27.1 |
| FCSCc1ccccc1Cl + hydrogen chloride (Cl) -> FCSCc1ccccc1 + chlorine (ClCl) | reverse of the chlorination of the aromatic ring | 29.5 |
| acetylene (C#C) + Cc1ccncc1F -> C#Cc1ccncc1F + methane (C) | reverse of the exchange of groups with methane | -4.7 |
| C#Cc1cc([N+](=O)[O-])ncc1F + water (O) -> C#Cc1ccncc1F + nitric acid (O[N+](=O)[O-]) | reverse of the nitration of the aromatic ring with nitric acid | 27.1 |
| C#Cc1c(F)cncc1[N+](=O)[O-] + water (O) -> C#Cc1ccncc1F + nitric acid (O[N+](=O)[O-]) | reverse of the nitration of the aromatic ring with nitric acid | 22.4 |
| C#Cc1cc(Cl)ncc1F + hydrogen chloride (Cl) -> C#Cc1ccncc1F + chlorine (ClCl) | reverse of the chlorination of the aromatic ring | 29.4 |
| C=Cc1ccncc1F -> C#Cc1ccncc1F + hydrogen ([H][H]) | reverse of the hydrogenation of the C#C bond to C=C | 42.6 |
| C#Cc1ccnc(Cl)c1F + hydrogen chloride (Cl) -> C#Cc1ccncc1F + chlorine (ClCl) | reverse of the chlorination of the aromatic ring | 28.3 |
| COC(=O)c1ccc([N+](=O)[O-])c(S(=O)(=O)NCCO)c1 + water (O) -> COC(=O)c1cccc(S(=O)(=O)NCCO)c1 + nitric acid (O[N+](=O)[O-]) | reverse of the nitration of the aromatic ring with nitric acid | 23.0 |
| COC(=O)c1cc(S(=O)(=O)NCCO)ccc1[N+](=O)[O-] + water (O) -> COC(=O)c1cccc(S(=O)(=O)NCCO)c1 + nitric acid (O[N+](=O)[O-]) | reverse of the nitration of the aromatic ring with nitric acid | 22.4 |
| COC(=O)c1cc(Cl)cc(S(=O)(=O)NCCO)c1 + hydrogen chloride (Cl) -> COC(=O)c1cccc(S(=O)(=O)NCCO)c1 + chlorine (ClCl) | reverse of the chlorination of the aromatic ring | 28.1 |
| C=CNS(=O)(=O)c1cccc(C(=O)OC)c1 + water (O) -> COC(=O)c1cccc(S(=O)(=O)NCCO)c1 | reverse of the loss of water | -7.6 |
| COC(=O)c1cccc(S(=O)(=O)NCC=O)c1 + hydrogen ([H][H]) -> COC(=O)c1cccc(S(=O)(=O)NCCO)c1 | reverse of the loss of hydrogen from the alcohol | -18.8 |
| methyl formate (COC=O) + Cc1cccc(S(=O)(=O)NCCO)c1 -> COC(=O)c1cccc(S(=O)(=O)NCCO)c1 + methane (C) | reverse of the exchange of groups with methane | -8.6 |
| COC(=O)c1cccc(S(=O)(=O)NCC(O)Cl)c1 + hydrogen chloride (Cl) -> COC(=O)c1cccc(S(=O)(=O)NCCO)c1 + chlorine (ClCl) | reverse of the chlorination of a saturated carbon | 34.1 |
| COC(=O)c1ccc(Cl)c(S(=O)(=O)NCCO)c1 + hydrogen chloride (Cl) -> COC(=O)c1cccc(S(=O)(=O)NCCO)c1 + chlorine (ClCl) | reverse of the chlorination of the aromatic ring | 26.4 |
| COC(=NCc1cccs1)C(Cl)c1ccco1 + hydrogen chloride (Cl) -> COC(Cc1ccco1)=NCc1cccs1 + chlorine (ClCl) | reverse of the chlorination of a saturated carbon | 23.9 |
| COC(Cc1ccco1)=NCc1cc(Cl)cs1 + hydrogen chloride (Cl) -> COC(Cc1ccco1)=NCc1cccs1 + chlorine (ClCl) | reverse of the chlorination of the aromatic ring | 28.3 |
| COC(Cc1cc([N+](=O)[O-])co1)=NCc1cccs1 + water (O) -> COC(Cc1ccco1)=NCc1cccs1 + nitric acid (O[N+](=O)[O-]) | reverse of the nitration of the aromatic ring with nitric acid | 28.8 |
| CN=C(Cc1ccco1)OC + 2-methylthiophene (Cc1cccs1) -> COC(Cc1ccco1)=NCc1cccs1 + methane (C) | reverse of the exchange of groups with methane | -4.5 |
| COC(Cc1cc(Cl)co1)=NCc1cccs1 + hydrogen chloride (Cl) -> COC(Cc1ccco1)=NCc1cccs1 + chlorine (ClCl) | reverse of the chlorination of the aromatic ring | 26.6 |
| ClCOC(Cc1ccco1)=NCc1cccs1 + hydrogen chloride (Cl) -> COC(Cc1ccco1)=NCc1cccs1 + chlorine (ClCl) | reverse of the chlorination of a saturated carbon | 28.8 |
| COC(Cc1ccco1)NCc1cccs1 -> COC(Cc1ccco1)=NCc1cccs1 + hydrogen ([H][H]) | reverse of the hydrogenation of the C=N bond | 14.1 |
| COC(Cc1ccco1)=NCc1ccc([N+](=O)[O-])s1 + water (O) -> COC(Cc1ccco1)=NCc1cccs1 + nitric acid (O[N+](=O)[O-]) | reverse of the nitration of the aromatic ring with nitric acid | 26.5 |
| N#Cc1ccc(NC(N)=S)cc1Cl + hydrogen chloride (Cl) -> N#Cc1ccc(NC(N)=S)cc1 + chlorine (ClCl) | reverse of the chlorination of the aromatic ring | 26.9 |
| NC(=O)c1ccc(NC(N)=S)cc1 -> N#Cc1ccc(NC(N)=S)cc1 + water (O) | reverse of the addition of water to the C≡N bond | 18.3 |
| hydrogen cyanide (C#N) + Cc1ccc(NC(N)=S)cc1 -> N#Cc1ccc(NC(N)=S)cc1 + methane (C) | reverse of the exchange of groups with methane | -7.8 |
| N#Cc1ccc(NC(N)=S)c(Cl)c1 + hydrogen chloride (Cl) -> N#Cc1ccc(NC(N)=S)cc1 + chlorine (ClCl) | reverse of the chlorination of the aromatic ring | 27.7 |
| N#Cc1ccc(NC(N)=S)cc1[N+](=O)[O-] + water (O) -> N#Cc1ccc(NC(N)=S)cc1 + nitric acid (O[N+](=O)[O-]) | reverse of the nitration of the aromatic ring with nitric acid | 22.6 |
| N#Cc1ccc(NC(N)=S)c([N+](=O)[O-])c1 + water (O) -> N#Cc1ccc(NC(N)=S)cc1 + nitric acid (O[N+](=O)[O-]) | reverse of the nitration of the aromatic ring with nitric acid | 26.7 |
| [O-][N+]#CCc1ccccc1Cl + hydrogen chloride (Cl) -> [O-][N+]#CCc1ccccc1 + chlorine (ClCl) | reverse of the chlorination of the aromatic ring | 29.9 |
| C#[N+][O-] + ethylbenzene (CCc1ccccc1) -> [O-][N+]#CCc1ccccc1 + methane (C) | reverse of the exchange of groups with methane | -5.7 |
| [O-][N+]#CCc1cccc(Cl)c1 + hydrogen chloride (Cl) -> [O-][N+]#CCc1ccccc1 + chlorine (ClCl) | reverse of the chlorination of the aromatic ring | 29.0 |
| O=[N+]([O-])c1cccc(CC#[N+][O-])c1 + water (O) -> [O-][N+]#CCc1ccccc1 + nitric acid (O[N+](=O)[O-]) | reverse of the nitration of the aromatic ring with nitric acid | 29.6 |
| [O-][N+]#CC(Cl)c1ccccc1 + hydrogen chloride (Cl) -> [O-][N+]#CCc1ccccc1 + chlorine (ClCl) | reverse of the chlorination of a saturated carbon | 24.5 |
| CC#[N+][O-] + toluene (Cc1ccccc1) -> [O-][N+]#CCc1ccccc1 + methane (C) | reverse of the exchange of groups with methane | -0.9 |
| O=[N+]([O-])c1ccccc1CC#[N+][O-] + water (O) -> [O-][N+]#CCc1ccccc1 + nitric acid (O[N+](=O)[O-]) | reverse of the nitration of the aromatic ring with nitric acid | 27.6 |